Geometry, calculated (gas phase, Å, at the energy minimum)

**C/N=C(/CCF)C(C)C, C7H14FN**

23
C/N=C(/CCF)C(C)C
C 1.904 -1.686 -0.378
N 1.419 -0.646 0.520
C 0.390 0.032 0.192
C -0.081 1.087 1.159
C 0.657 1.051 2.475
F 0.124 2.037 3.304
C -0.432 -0.166 -1.067
C -0.939 1.146 -1.658
C -1.600 -1.109 -0.766
H 2.740 -2.190 0.098
H 1.138 -2.431 -0.601
H 2.255 -1.267 -1.323
H -1.151 0.965 1.345
H 0.037 2.076 0.710
H 0.539 0.093 2.975
H 1.716 1.254 2.350
H 0.206 -0.645 -1.811
H -1.652 1.633 -0.994
H -1.447 0.953 -2.603
H -0.123 1.842 -1.850
H -2.182 -1.290 -1.670
H -1.252 -2.067 -0.384
H -2.266 -0.671 -0.022

Rotational constants (GHz): 1.969, 0.983, 0.761

**C/N=C(\CCF)C(C)C, C7H14FN**

23
C/N=C(\CCF)C(C)C
C -0.476 -2.537 -0.047
N -0.901 -1.152 -0.010
C -0.053 -0.207 0.075
C 1.456 -0.361 0.113
C 1.989 -0.532 -1.294
F 3.375 -0.583 -1.266
C -0.553 1.221 0.135
C -1.960 1.384 -0.414
C -0.476 1.718 1.581
H 0.600 -2.705 0.043
H -0.818 -2.976 -0.984
H -0.980 -3.072 0.756
H 1.765 -1.209 0.722
H 1.902 0.535 0.543
H 1.633 -1.457 -1.745
H 1.702 0.306 -1.929
H 0.137 1.824 -0.466
H -2.669 0.811 0.179
H -2.028 1.027 -1.441
H -2.248 2.435 -0.389
H 0.523 1.611 2.002
H -0.753 2.771 1.636
H -1.169 1.149 2.200

Rotational constants (GHz): 1.964, 0.986, 0.781

**C/N=C(/CCF)C1CCC1, C8H14FN**

24
C/N=C(/CCF)C1CCC1
C -0.852 1.288 2.065
N 0.322 0.502 1.724
C 0.329 -0.151 0.628
C 1.557 -0.953 0.297
C 2.575 -0.959 1.411
F 3.658 -1.740 1.014
C -0.804 -0.171 -0.365
C -0.648 -0.847 -1.748
C -1.524 0.277 -2.341
C -1.174 1.140 -1.111
H -0.874 1.433 3.141
H -0.787 2.272 1.597
H -1.794 0.829 1.753
H 1.266 -1.980 0.061
H 2.021 -0.556 -0.609
H 2.942 0.041 1.626
H 2.168 -1.387 2.324
H -1.701 -0.562 0.124
H -0.986 -1.875 -1.851
H 0.375 -0.771 -2.113
H -2.577 0.002 -2.338
H -1.258 0.660 -3.322
H -1.951 1.766 -0.681
H -0.283 1.743 -1.287

Rotational constants (GHz): 1.886, 0.773, 0.579